Calculated bond lengths and angles (gas phase, atoms numbered as in the SMILES, hydrogens last)

**OCN1C=CCC1**

bond: length (Å)
O1-C2: 1.403
C2-N3: 1.444
N3-C4: 1.410
C4=C5: 1.336
C5-C6: 1.509
C6-C7: 1.532
C7-N3: 1.471
O1-H8: 0.961
C2-H9: 1.093
C2-H10: 1.095
C4-H11: 1.078
C5-H12: 1.077
C6-H13: 1.088
C6-H14: 1.094
C7-H15: 1.088
C7-H16: 1.099

angle: value (degrees)
O1-C2-N3: 111.1
C2-N3-C4: 116.5
C2-N3-C7: 114.4
C4-N3-C7: 105.0
N3-C4-C5: 112.6
C4-C5-C6: 108.6
C5-C6-C7: 101.1
C6-C7-N3: 103.9

**C=C[C@H](S)C[C@@H](C=C)[Si](C)(C)C**

bond: length (Å)
C1=C2: 1.333
C2-C3: 1.492
C3-S4: 1.831
C3-C5: 1.532
C5-C6: 1.530
C6-C7: 1.498
C7=C8: 1.336
C6-Si9: 1.898
Si9-C10: 1.867
Si9-C11: 1.868
Si9-C12: 1.870
C1-H13: 1.080
C1-H14: 1.082
C2-H15: 1.085
C3-H16: 1.089
S4-H17: 1.337
C5-H18: 1.094
C5-H19: 1.093
C6-H20: 1.097
C7-H21: 1.085
C8-H22: 1.082
C8-H23: 1.080
C10-H24: 1.091
C10-H25: 1.091
C10-H26: 1.091
C11-H27: 1.091
C11-H28: 1.091
C11-H29: 1.090
C12-H30: 1.091
C12-H31: 1.091
C12-H32: 1.091

angle: value (degrees)
C1-C2-C3: 123.6
C2-C3-S4: 110.1
C2-C3-C5: 111.4
S4-C3-C5: 107.5
C3-C5-C6: 114.5
C5-C6-C7: 114.4
C5-C6-Si9: 111.2
C7-C6-Si9: 109.2
C6-C7-C8: 126.8
C6-Si9-C10: 109.3
C6-Si9-C11: 108.9
C6-Si9-C12: 108.8
C10-Si9-C11: 110.1
C10-Si9-C12: 110.1

**C[C@H]1C[C@@H](C=O)CN[C@@H]1C(=O)O**

bond: length (Å)
C1-C2: 1.522
C2-C3: 1.526
C3-C4: 1.518
C4-C5: 1.503
C5=O6: 1.207
C4-C7: 1.538
C7-N8: 1.452
N8-C9: 1.457
C9-C10: 1.509
C10=O11: 1.204
C10-O12: 1.344
C9-C2: 1.541
C1-H13: 1.089
C1-H14: 1.090
C1-H15: 1.091
C2-H16: 1.096
C3-H17: 1.091
C3-H18: 1.094
C4-H19: 1.097
C5-H20: 1.107
C7-H21: 1.094
C7-H22: 1.090
N8-H23: 1.014
C9-H24: 1.093
O12-H25: 0.966

angle: value (degrees)
C1-C2-C3: 111.0
C1-C2-C9: 112.1
C3-C2-C9: 109.0
C2-C3-C4: 111.3
C3-C4-C5: 113.1
C3-C4-C7: 109.9
C5-C4-C7: 109.4
C4-C5-O6: 124.6
C4-C7-N8: 113.4
C7-N8-C9: 112.4
N8-C9-C10: 106.9
N8-C9-C2: 114.2
C10-C9-C2: 109.6
C9-C10-O11: 123.8

**CC(=O)/N=C\C(C)C**

bond: length (Å)
C1-C2: 1.502
C2=O3: 1.210
C2-N4: 1.406
N4=C5: 1.270
C5-C6: 1.503
C6-C7: 1.525
C6-C8: 1.530
C1-H9: 1.090
C1-H10: 1.085
C1-H11: 1.088
C5-H12: 1.091
C6-H13: 1.092
C7-H14: 1.091
C7-H15: 1.089
C7-H16: 1.089
C8-H17: 1.090
C8-H18: 1.088
C8-H19: 1.091

angle: value (degrees)
C1-C2-O3: 123.9
C1-C2-N4: 113.9
O3-C2-N4: 122.0
C2-N4-C5: 120.5
N4-C5-C6: 127.7
C5-C6-C7: 110.0
C5-C6-C8: 108.6
C7-C6-C8: 111.3

**C=CC/C=C/C(=O)CCC**

bond: length (Å)
C1=C2: 1.332
C2-C3: 1.502
C3-C4: 1.499
C4=C5: 1.337
C5-C6: 1.480
C6=O7: 1.217
C6-C8: 1.516
C8-C9: 1.521
C9-C10: 1.522
C1-H11: 1.080
C1-H12: 1.082
C2-H13: 1.084
C3-H14: 1.092
C3-H15: 1.091
C4-H16: 1.084
C5-H17: 1.084
C8-H18: 1.093
C8-H19: 1.094
C9-H20: 1.091
C9-H21: 1.090
C10-H22: 1.088
C10-H23: 1.089
C10-H24: 1.091

angle: value (degrees)
C1-C2-C3: 124.2
C2-C3-C4: 111.2
C3-C4-C5: 124.2
C4-C5-C6: 124.9
C5-C6-O7: 119.3
C5-C6-C8: 119.2
O7-C6-C8: 121.6
C6-C8-C9: 113.4
C8-C9-C10: 112.7

**C=CC/C=C\C(=O)CCC**

bond: length (Å)
C1=C2: 1.332
C2-C3: 1.503
C3-C4: 1.501
C4=C5: 1.341
C5-C6: 1.482
C6=O7: 1.217
C6-C8: 1.512
C8-C9: 1.517
C9-C10: 1.521
C1-H11: 1.082
C1-H12: 1.080
C2-H13: 1.083
C3-H14: 1.088
C3-H15: 1.090
C4-H16: 1.084
C5-H17: 1.083
C8-H18: 1.095
C8-H19: 1.095
C9-H20: 1.090
C9-H21: 1.090
C10-H22: 1.089
C10-H23: 1.090
C10-H24: 1.090

angle: value (degrees)
C1-C2-C3: 124.1
C2-C3-C4: 110.4
C3-C4-C5: 127.2
C4-C5-C6: 125.1
C5-C6-O7: 122.7
C5-C6-C8: 115.6
O7-C6-C8: 121.7
C6-C8-C9: 113.9
C8-C9-C10: 111.8